**Calculated bonds broken and formed (isolated molecules, 298.15 K, bond dissociation enthalpies in kcal/mol, ±0.6 kcal/mol)**

O=C(C[N+](=O)[O-])OCC1CC1 + CCl -> CC(=O)OCC1CC1 + O=[N+]([O-])CCl: ΔH 0.8 kcal/mol
  broken: C-C in O=C(C[N+](=O)[O-])OCC1CC1 88.3, C-Cl in CCl 83.6
  formed: C-C in CC(=O)OCC1CC1 93.9, C-Cl in O=[N+]([O-])CCl 77.2